# Computed isomers (gas phase, 298.15 K)

## C9H17N3O2Si (±0.03 eV)

| isomer | ΔH relative to the lowest isomer listed (eV) |
| --- | --- |
| C[Si](C)(C/C=N\O)c1[nH]ncc1CCO | 3.139 |
| CC(=O)Nc1[nH]ccc1[Si](C)(C)CNO | 2.274 |
| CC(C)c1nnc(C(=O)O)n1[Si](C)(C)C | 0.000 |
| COC[Si@@](C)(CC(N)=O)c1cc(C)[nH]n1 | 1.607 |

## C14H16N4O3 (±0.013 eV)

| isomer | ΔH relative to the lowest isomer listed (eV) |
| --- | --- |
| CC(=O)N[C@@H]1OCCC[C@@H]1Oc1cc2cncnc2cn1 | 0.023 |
| CC(=O)N[C@@H]1OCCC[C@H]1Oc1cc2cncnc2cn1 | 0.000 |

## C5H4N2O3 (±0.02 eV)

| isomer | ΔH relative to the lowest isomer listed (eV) |
| --- | --- |
| O=C(O)c1ccnc(O)n1 | 0.000 |
| O=C(O)c1cnc(O)cn1 | 0.280 |
| O=C(O)c1nccc(O)n1 | 0.110 |
| O=[N+]([O-])c1ncccc1O | 3.559 |
| O=C(O)c1cnc(O)nc1 | 0.009 |
| O=C(O)c1ncc(O)cn1 | 0.671 |

## C6H9NOS (±0.008 eV)

| isomer | ΔH relative to the lowest isomer listed (eV) |
| --- | --- |
| NC(=O)/C=C\[C@@H]1C[C@@H]1S | 0.078 |
| NC(=O)/C=C/[C@@H]1C[C@H]1S | 0.000 |
| NC(=O)/C=C\[C@@H]1C[C@H]1S | 0.072 |
| NC(=O)/C=C/[C@@H]1C[C@@H]1S | 0.091 |

## C14H23NS (±0.011 eV)

| isomer | ΔH relative to the lowest isomer listed (eV) |
| --- | --- |
| CC(C)C#C[C@@H]1CSC[C@@H]2NCCCC[C@H]12 | 0.051 |
| CC(C)C#C[C@@H]1CSC[C@@H]2NCCCC[C@@H]12 | 0.010 |
| CC(C)C#C[C@@H]1CSC[C@H]2NCCCC[C@@H]12 | 0.068 |
| CC(C)C#C[C@@H]1CSC[C@H]2NCCCC[C@H]12 | 0.000 |

## C3H6ClNO (±0.007 eV)

| isomer | ΔH relative to the lowest isomer listed (eV) |
| --- | --- |
| C/C(CCl)=N/O | 0.066 |
| C/C(CCl)=N\O | 0.000 |